## Calculated reaction energies (gas phase, 298.15 K, ±4 kJ/mol)

reaction	type	reaction enthalpy (kJ/mol)	Gibbs energy of reaction (kJ/mol)
CC(=O)c1cccc(C(=O)NCC#N)c1 + CO -> COC(C)(O)c1cccc(C(=O)NCC#N)c1	addition of methanol to the carbonyl group	-31	23
CC(=O)c1cccc(C(=O)NCC(=O)O)c1 + CN -> CNC(=O)CNC(=O)c1cccc(C(C)=O)c1 + O	condensation of the acid with methylamine	-33	-27
CC(=O)c1cccc(C(=O)NCC(C)C)c1 + O -> CC(=O)c1cccc(C(=O)O)c1 + CC(C)CN	hydrolysis of the C(=O)-N bond	29	21
CC(=O)c1cccc(C(=O)NCC(N)=O)c1 + CN -> CN=C(C)c1cccc(C(=O)NCC(N)=O)c1 + O	imine formation with methylamine	-1	5
CC(=O)c1cccc(C(=O)NCC2CC2)c1 + O -> CC(=O)c1cccc(C(=O)O)c1 + NCC1CC1	hydrolysis of the C(=O)-N bond	26	19
CC(=O)c1cccc(C(=O)NCCN)c1 + C#N -> CC(O)(C#N)c1cccc(C(=O)NCCN)c1	addition of hydrogen cyanide to the carbonyl group	-28	21
CC(=O)c1cccc(C(=O)NCF)c1 + C -> CC=O + Cc1cccc(C(=O)NCF)c1	exchange of groups with methane	41	29
CC(=O)c1cccc(C(=O)NCN(C)C)c1 + ClCl -> CN(C)CNC(=O)c1cccc(C(=O)CCl)c1 + Cl	chlorination of a saturated carbon	-98	-96
CC(=O)c1cccc(C(=O)NCN)c1 + C -> CC(=O)c1cccc(C)c1 + NCNC=O	exchange of groups with methane	37	24
CC(=O)c1cccc(C(=O)NCS)c1 + ClCl -> CC(=O)c1cccc(C(=O)NCS)c1Cl + Cl	chlorination of the aromatic ring	-87	-84
CC(C)(C)CNC(=O)c1cccc(C#N)c1 + O[N+](=O)[O-] -> CC(C)(C)CNC(=O)c1ccc([N+](=O)[O-])c(C#N)c1 + O	nitration of the aromatic ring with nitric acid	-96	-89
CC(C)(C)CNC(=O)c1cccc(C(=O)O)c1 -> CC(C)(C)CNC(=O)c1ccccc1 + O=C=O	loss of carbon dioxide	-16	-62